Enthalpies of isomers (calculated, gas phase, 298.15 K):

C5H6BrFO2 (±0.19 kcal/mol):

isomer	enthalpy above the lowest of these (kcal/mol)
O=C(/C=C(\O)CF)CBr	0.0
O=C(/C=C(/O)CF)CBr	6.3

C11H9F2N5O2 (±0.3 kcal/mol):

isomer	enthalpy above the lowest of these (kcal/mol)
CC(=O)Nc1ccnc2c(C(F)F)c(/C=N\O)nnc12	0.0
CC(=O)Nc1ccnc2c(C(F)F)c(/C=N/O)nnc12	0.2

C10H8FNO3 (±0.2 kcal/mol):

isomer	enthalpy above the lowest of these (kcal/mol)
O=C(O)[C@H]1C(=O)N[C@@H]1c1ccc(F)cc1	0.0
O=C(O)[C@H]1C(=O)N[C@H]1c1ccc(F)cc1	1.9

C6H9NO4S (±0.2 kcal/mol):

isomer	enthalpy above the lowest of these (kcal/mol)
COC(=O)/N=C/C=C/S(C)(=O)=O	0.0
COC(=O)/N=C\C=C\S(C)(=O)=O	1.5
COC(=O)/N=C\C=C/S(C)(=O)=O	4.4
COC(=O)/N=C/C=C\S(C)(=O)=O	2.2

C17H28N2O (±0.3 kcal/mol):

isomer	enthalpy above the lowest of these (kcal/mol)
Cc1conc1CC[C@H]1CCC[C@@H]2NCCC[C@@H]2CC1	0.3
Cc1conc1CC[C@H]1CCC[C@H]2NCCC[C@@H]2CC1	0.3
Cc1conc1CC[C@H]1CCC[C@@H]2NCCC[C@H]2CC1	0.0
Cc1conc1CC[C@H]1CCC[C@H]2NCCC[C@H]2CC1	1.4

C18H16N2O3S (±1 kcal/mol):

isomer	enthalpy above the lowest of these (kcal/mol)
CCc1ccc(C=O)c(Oc2cc(N)c(/C=N/O)c3ccsc23)c1	7.7
COc1ccc([C@H](CC(=O)c2cnco2)Sc2ccccc2)nc1	0.0

C11H18BBrN6O3 (±0.3 kcal/mol):

isomer	enthalpy above the lowest of these (kcal/mol)
CN/C=C/n1nnnc1CC(=O)[C@H]1NCCC[C@]1(Br)B(O)O	3.4
CN/C=C\n1nnnc1CC(=O)[C@H]1NCCC[C@]1(Br)B(O)O	1.9
CN/C=C/n1nnnc1CC(=O)[C@H]1NCCC[C@@]1(Br)B(O)O	0.0
CN/C=C\n1nnnc1CC(=O)[C@H]1NCCC[C@@]1(Br)B(O)O	2.9

C11H19N3 (±0.6 kcal/mol):

isomer	enthalpy above the lowest of these (kcal/mol)
Cc1[nH]nc2c1CC[C@H]2[C@@H](C)N(C)C	27.2
C[C@H]([C@@H]1CCCCNC1)n1cccn1	22.2
CN(C)[C@H](CN)Cc1ccc(N)cc1	14.2
CCN(N)c1ccc(C(C)(C)C)cn1	21.3
CC(C)c1cc(CN)nc(N(C)C)c1	5.9
c1cc(NCC2CCCCCC2)[nH]n1	21.4
CNc1cccc(CCN)c1N(C)C	21.4
c1n[nH]c(CCCC2CCCCC2)n1	0.0